## Geometry (computed, isolated molecules, Å, at the energy minimum)

25
C9H10BF3O2
C -0.2342 0.0236 -1.6694
H -0.7543 0.9533 -4.2314
O -1.4621 -0.2093 2.4683
H -1.1818 -0.0980 0.2323
F -3.5919 -0.4465 2.7008
C -0.1413 -0.0746 3.0372
F -2.5493 0.7539 4.1556
H 2.0921 0.1428 2.5090
C -0.0986 0.1113 -4.4552
H 3.1039 0.3055 -2.1895
C 2.1800 0.2169 -1.6368
H 0.2100 0.1558 -5.4935
H -0.1204 0.8055 3.6876
F -2.3113 -1.3771 4.1634
C -2.4504 -0.3168 3.3575
H -0.6284 -0.8239 -4.2717
C 0.9792 0.1372 -2.3497
H -1.1682 -0.0386 -2.2055
C 0.9494 0.0689 0.4668
H 3.0876 0.2466 0.2870
H 0.0589 -0.9374 3.6800
O 1.0953 0.1791 -3.6941
C 2.1554 0.1830 -0.2590
C -0.2370 -0.0097 -0.2814
B 1.0174 0.0487 1.9916
SMILES: COc1ccc(BCOC(F)(F)F)cc1

26
C9H13BO2S
C 1.7283 -3.8642 2.2508
C 0.4413 -0.4809 2.0274
H 0.7230 3.6779 -3.2002
H 0.6256 -3.2774 0.0876
C 0.7500 -1.7954 1.6546
C 0.3936 -2.2688 0.3918
H -1.5991 0.3110 -2.2225
H 0.7316 -0.1445 3.0123
H -2.8212 2.3334 -0.7556
C -1.7369 2.2793 -0.8990
H 0.5350 1.9943 -2.6422
C 0.3329 3.0406 -2.4111
H 2.3991 -3.8962 1.3918
H -0.5493 -1.7869 -1.4606
C -0.5961 -0.0957 -0.1433
H 0.7668 3.3211 -1.4524
C -0.2167 0.3455 1.1420
O 1.3954 -2.5275 2.5868
H -1.2598 2.7813 -0.0553
H 0.8327 -4.4489 2.0384
H 2.2312 -4.2718 3.1205
O -1.6190 4.7296 -1.9263
H -0.4464 1.3573 1.4487
C -0.2715 -1.4175 -0.4819
S -1.4428 3.3195 -2.3451
B -1.3276 0.7853 -1.1573
SMILES: COc1ccc(BC[S@](C)=O)cc1